**Tautomeric equilibria (computed, gas phase, 298.15 K, ±0.4 kcal/mol)**

tautomer A: tautomer B | ΔH (A to B) (kcal/mol) | ΔG (A to B) (kcal/mol)
CC(=NO)C1CCSC1: CC(N=O)C1CCSC1 | 17.6 | 17.4
C=COCCC(=O)O: C=COCC=C(O)O | 23.6 | 23.8
CN(C)c1cscc1S: CN(C)C1=CSCC1=S | 10.0 | 9.9